Calculated reaction enthalpies from bond strengths (gas phase, 298.15 K, bond dissociation enthalpies in kJ/mol, machine-learned potential, ±2 kJ/mol)

C=CCSCC(C)C + N -> CC(C)CN + C=CCS
Broken: C-S in C=CCSCC(C)C 316.1, N-H in N 448.6
Formed: C-N in CC(C)CN 358.1, S-H in C=CCS 366.8
ΔH = 764.7 - 724.9 = 39.8 kJ/mol